Tautomers (calculated, gas phase, 298.15 K, ±0.016 eV)

tautomer A: tautomer B; ΔH (A to B) (eV); ΔG (A to B) (eV); B at equilibrium (%)
OC=C1CCNCNC1: O=CC1CCNCNC1; -0.259; -0.258; >99
OC=C1CCS1: O=CC1CCS1; -0.345; -0.327; >99
OC=C1CNC(F)O1: O=CC1CNC(F)O1; -0.274; -0.282; >99
OC=C1CNCN1: O=CC1CNCN1; -0.298; -0.289; >99
OC=C1CNCO1: O=CC1CNCO1; -0.209; -0.221; >99
OC=C1SCC1(O)NO: O=CC1SCC1(O)NO; -0.368; -0.346; >99
O=CC=C1C=CC=CN1: O=CCc1ccccn1; -0.040; -0.106; 98
OC=Cc1ccccn1: O=CCc1ccccn1; 0.149; 0.087; 3
OC=Cc1cnc[nH]1: O=CCc1cnc[nH]1; -0.157; -0.170; >99
O=CCc1c[nH]cn1: O=CCc1cnc[nH]1; 0.007; 0.026; 26
OC=Cc1c[nH]cn1: O=CCc1cnc[nH]1; 0.079; 0.038; 19